## Enthalpies of isomers (computed, gas phase, 298.15 K, from a machine-learned potential, ±0.9 kJ/mol)

### C8H15NO

isomer	ΔH relative to the lowest isomer listed (kJ/mol)
C=C[C@H]1CNCC[C@H]1CO	2.5
C=C[C@H]1CNCC[C@@H]1CO	0.0

### C9H9NO

isomer	ΔH relative to the lowest isomer listed (kJ/mol)
C#C[C@H]1CC[C@@H](CC#N)C1=O	0.7
C#C[C@H]1CC[C@H](CC#N)C1=O	0.0

### C11H21NO2

isomer	ΔH relative to the lowest isomer listed (kJ/mol)
COC(=O)[C@H]1CCCCC[C@H]1N(C)C	9.6
COC(=O)[C@H]1CCCCC[C@@H]1N(C)C	0.0